Calculated bond strengths of CC(=O)NN1CCOC(N(C)C)C1 (gas phase, 298.15 K, ±0.6 kcal/mol):

| bond | radicals formed | bond dissociation enthalpy (kcal/mol) |
| --- | --- | --- |
| C-H | [CH2]C(=O)NN1CCOC(N(C)C)C1 + [H] | 98.3 |
| C-H | CC(=O)NN1C[CH]OC(N(C)C)C1 + [H] | 96.9 |
| C-H | CC(=O)NN1[CH]COC(N(C)C)C1 + [H] | 95.0 |
| C-H | [CH2]N(C)C1CN(NC(C)=O)CCO1 + [H] | 94.4 |
| C-H | CC(=O)NN1CCO[C](N(C)C)C1 + [H] | 93.9 |
| C-H | CC(=O)NN1[CH]C(N(C)C)OCC1 + [H] | 93.8 |
| C-C | [CH3] + CN(C)C1CN(N[C]=O)CCO1 | 89.8 |
| N-H | CC(=O)[N]N1CCOC(N(C)C)C1 + [H] | 84.6 |
| C-N | CC(=O)NN1C[CH]OCC1 + C[N]C | 82.6 |
| C-N | C[N]C1CN(NC(C)=O)CCO1 + [CH3] | 80.6 |
| C-N | C[C]=O + CN(C)C1CN([NH])CCO1 | 76.2 |
| N-N | CC([NH])=O + CN(C)C1C[N]CCO1 | 71.5 |